A relaxed molecule: calculated positions (nm); atoms in the order of the SMILES, hydrogens last

atom  x (nm)   y (nm)   z (nm)
N1    0.3854   0.1057   -0.2265
N2    0.2762   0.0810   -0.2235
N3    0.1547   0.0495   -0.2314
C4    0.0867   0.0736   -0.1103
O5    0.1398   0.1193   -0.0114
C6    -0.0590  0.0378   -0.1206
C7    -0.1154  -0.0427  -0.0041
O8    -0.1968  -0.1304  -0.0233
N9    -0.0737  -0.0047  0.1203
C10   -0.1104  -0.0807  0.2335
Br11  0.0132   -0.2306  0.2681
H12   -0.0789  -0.0178  -0.2115
H13   -0.1143  0.1320   -0.1252
H14   0.0069   0.0560   0.1250
H15   -0.2070  -0.1268  0.2176
H16   -0.1074  -0.0208  0.3236

Bonds of each atom but hydrogen, with their lengths:
N1: N2 0.1120
N2: N1 0.1120, N3 0.1258
N3: N2 0.1258, C4 0.1410
C4: N3 0.1410, O5 0.1212, C6 0.1504
O5: C4 0.1212
C6: C4 0.1504, C7 0.1524, H12 0.1084, H13 0.1093
C7: C6 0.1524, O8 0.1212, N9 0.1366
O8: C7 0.1212
N9: C7 0.1366, C10 0.1412, H14 0.1010
C10: N9 0.1412, Br11 0.1973, H15 0.1082, H16 0.1082
Br11: C10 0.1973

Double bonds: N1=N2, N2=N3, C4=O5, C7=O8

SMILES: [N-]=[N+]=NC(=O)CC(=O)NCBr